Proton affinities of CC(=O)CC(=O)CO (calculated, gas phase, 298.15 K, machine-learned potential, ±0.5 kcal/mol)

{"ion_formed": "CC(=[OH+])CC(=O)CO", "atom": "O", "proton_affinity_kcal_per_mol": 205.5}